Enthalpies of homolysis, calculated (isolated molecules, 298.15 K, some bonds left out, ±0.6 kcal/mol)

**Nc1ccc(-c2cc(Cl)[nH]n2)cc1**

bond: radicals formed | enthalpy of homolysis (kcal/mol)
- C-N: amino radical, [NH2] + Clc1cc(-c2cc[c]cc2)n[nH]1 | 104.5
- C-C: Nc1cc[c]cc1 + Clc1c[c]n[nH]1 | 125.3
- C-Cl: Nc1ccc(-c2c[c][nH]n2)cc1 + chlorine atom, [Cl] | 100.7
- N-H: [NH]c1ccc(-c2cc(Cl)[nH]n2)cc1 + hydrogen atom, [H] | 89.3
- C-H: Nc1[c]cc(-c2cc(Cl)[nH]n2)cc1 + hydrogen atom, [H] | 113.3
- C-H: Nc1c[c]c(-c2cc(Cl)[nH]n2)cc1 + hydrogen atom, [H] | 112.2
- C-H: Nc1ccc(-c2[c]c(Cl)[nH]n2)cc1 + hydrogen atom, [H] | 121.0
- N-H: Nc1ccc(C2=N[N]C(Cl)=C2)cc1 + hydrogen atom, [H] | 94.4

**COC1(CC(=O)c2ccccc2)CCCCCC1**

- C-O: methyl radical, [CH3] + [O]C1(CC(=O)c2ccccc2)CCCCCC1 | 81.6
- C-O: methoxy radical, C[O] + O=C(C[C]1CCCCCC1)c1ccccc1 | 80.6
- C-C: CO[C]1CCCCCC1 + [CH2]C(=O)c1ccccc1 | 77.0
- C-C: [CH2]C1(OC)CCCCCC1 + O=[C]c1ccccc1 | 83.1
- C-C: COC1(C[C]=O)CCCCCC1 + phenyl radical, [c]1ccccc1 | 97.1
- C-H: [CH2]OC1(CC(=O)c2ccccc2)CCCCCC1 + hydrogen atom, [H] | 94.8
- C-H: COC1([CH]C(=O)c2ccccc2)CCCCCC1 + hydrogen atom, [H] | 94.2
- C-H: COC1(CC(=O)c2[c]cccc2)CCCCCC1 + hydrogen atom, [H] | 112.2
- C-H: COC1(CC(=O)c2c[c]ccc2)CCCCCC1 + hydrogen atom, [H] | 112.7
- C-H: COC1(CC(=O)c2cc[c]cc2)CCCCCC1 + hydrogen atom, [H] | 112.7
- C-H: COC1(CC(=O)c2ccccc2)[CH]CCCCC1 + hydrogen atom, [H] | 96.3
- C-H: COC1(CC(=O)c2ccccc2)C[CH]CCCC1 + hydrogen atom, [H] | 97.1
- C-H: COC1(CC(=O)c2ccccc2)CC[CH]CCC1 + hydrogen atom, [H] | 98.1

**COCCC(=O)C=C[Si](C)(C)C**

- C-O: methyl radical, [CH3] + C[Si](C)(C)C=CC(=O)CC[O] | 83.9
- C-O: methoxy radical, C[O] + [CH2]CC(=O)C=C[Si](C)(C)C | 85.2
- C-C: [CH2]OC + [CH2]C(=O)C=C[Si](C)(C)C | 80.9
- C-C: [CH2]COC + C[Si](C)(C)C=C[C]=O | 84.0
- C-C: COCC[C]=O + [CH]=C[Si](C)(C)C | 92.7
- C-Si: [CH]=CC(=O)CCOC + C[Si](C)C | 101.4
- C-Si: COCCC(=O)C=C[Si](C)C + methyl radical, [CH3] | 90.1
- C-H: [CH2]OCCC(=O)C=C[Si](C)(C)C + hydrogen atom, [H] | 96.7
- C-H: CO[CH]CC(=O)C=C[Si](C)(C)C + hydrogen atom, [H] | 94.9
- C-H: COC[CH]C(=O)C=C[Si](C)(C)C + hydrogen atom, [H] | 91.8
- C-H: COCCC(=O)[C]=C[Si](C)(C)C + hydrogen atom, [H] | 102.6
- C-H: COCCC(=O)C=[C][Si](C)(C)C + hydrogen atom, [H] | 101.8
- C-H: [CH2][Si](C)(C)C=CC(=O)CCOC + hydrogen atom, [H] | 101.1

**O=C(O)c1cc(Cl)ccn1**

- C-O: O=[C]c1cc(Cl)ccn1 + hydroxyl radical, [OH] | 112.8
- C-C: O=[C]O + Clc1c[c]ncc1 | 102.1
- C-Cl: O=C(O)c1c[c]ccn1 + chlorine atom, [Cl] | 95.9
- O-H: [O]C(=O)c1cc(Cl)ccn1 + hydrogen atom, [H] | 113.0
- C-H: O=C(O)c1[c]c(Cl)ccn1 + hydrogen atom, [H] | 117.7
- C-H: O=C(O)c1cc(Cl)[c]cn1 + hydrogen atom, [H] | 116.0
- C-H: O=C(O)c1cc(Cl)c[c]n1 + hydrogen atom, [H] | 109.6

**CC(C)(C)c1cc(O)oc1C(=O)O**

- C-C: methyl radical, [CH3] + C[C](C)c1cc(O)oc1C(=O)O | 85.4
- C-C: tert-butyl radical, C[C](C)C + O=C(O)c1[c]cc(O)o1 | 107.0
- C-O: CC(C)(C)c1c[c]oc1C(=O)O + hydroxyl radical, [OH] | 119.5
- C-O: CC(C)(C)c1cc(O)oc1[C]=O + hydroxyl radical, [OH] | 107.0
- C-H: [CH2]C(C)(C)c1cc(O)oc1C(=O)O + hydrogen atom, [H] | 103.0
- C-H: CC(C)(C)c1[c]c(O)oc1C(=O)O + hydrogen atom, [H] | 121.2
- O-H: CC(C)(C)c1cc([O])oc1C(=O)O + hydrogen atom, [H] | 69.8
- O-H: CC(C)(C)c1cc(O)oc1C([O])=O + hydrogen atom, [H] | 107.7

**OOC1CCCC1**

- O-O: hydroxyl radical, [OH] + [O]C1CCCC1 | 44.2
- C-O: [O]O + [CH]1CCCC1 | 69.6
- O-H: [O]OC1CCCC1 + hydrogen atom, [H] | 84.6
- C-H: OOC1[CH]CCC1 + hydrogen atom, [H] | 97.0
- C-H: OOC1C[CH]CC1 + hydrogen atom, [H] | 96.7